Calculated geometry (gas phase, Å, at the energy minimum)

44
C16H22N4OS
H 0.2551 -2.2561 0.2731
H 0.4199 -1.3339 3.1232
N 0.9353 -1.6929 0.7641
C -1.9619 -1.0101 -2.1816
H -0.4875 2.0598 -2.8372
C -1.1231 0.1022 3.5119
H -0.5714 -0.2592 0.6783
H -1.6771 -1.5369 -3.0933
H 1.4887 3.9255 -0.9394
H -2.1961 1.6346 -2.9346
H 3.0237 -2.0216 0.8229
N -3.7785 0.7876 3.6297
C 1.2578 1.6773 -0.7423
H -3.2863 2.1310 5.1124
H 1.4063 0.5759 -3.3488
C 0.5134 -0.3135 0.6634
C 2.5182 -0.4682 -0.6050
C 2.2422 -1.8093 0.0940
C -1.5448 1.0779 4.4125
C -3.2719 -0.1278 2.8079
H -2.9864 -0.6575 -2.3037
C 1.1298 0.2153 -0.6565
C 0.3158 -0.2813 3.3823
H -1.0418 0.8375 -3.9921
H 3.4400 0.3761 -2.3600
N -1.9976 -0.5091 2.7024
H 4.0321 -1.2411 -1.9329
H 0.4711 -0.8876 -3.7577
C -2.8930 1.3853 4.4337
N 0.3573 -0.3673 -1.7579
C -1.0168 0.1544 -1.9202
H -1.9312 -1.7213 -1.3577
H 3.1619 0.1539 0.0177
H -0.8437 1.5760 5.0661
C 1.3867 2.8714 -0.8602
S 1.1298 0.6760 2.0740
O 2.2472 -1.2229 -2.8778
C -1.1829 1.2375 -2.9878
H 2.2122 -2.6222 -0.6296
H -1.2875 0.6087 -0.9666
H 0.8603 -0.0657 4.2993
C 1.1011 -0.4252 -3.0018
H -3.9739 -0.6249 2.1508
C 3.1472 -0.6083 -1.9750
SMILES: C#C[C@@]12[C@@H](CN[C@H]1SCc1ccncn1)COCN2C(C)C